## Enthalpies of isomers (calculated, isolated molecules, 298.15 K)

### C7H14N2O (±1.9 kJ/mol)

| isomer | relative enthalpy (kJ/mol) |
| --- | --- |
| CC[C@H]1CCN(C(N)=O)C1 | 0.0 |
| CC(=O)N[C@H]1CCCCN1 | 21.5 |
| C=C(C)C[C@H](CN)C(N)=O | 62.6 |
| C=CC[C@H](CN)NC(C)=O | 87.0 |
| CN1C[C@H](N(C)C)CC1=O | 87.6 |
| CC(=O)NC/C=C\CCN | 92.9 |
| CCN(C)/C=C\NC(C)=O | 114.2 |
| C=CCC(=O)NCN(C)C | 143.4 |
| C[C@H]1CC(=O)N(N(C)C)C1 | 149.1 |
| C=CN1CCN(CO)CC1 | 223.6 |
| CN(C)/C=C/[C@H]1COCN1 | 232.3 |
| C=C(CN)CO/C=C/CN | 256.5 |

### C17H24 (±1.1 kJ/mol)

| isomer | relative enthalpy (kJ/mol) |
| --- | --- |
| Cc1ccc([C@@H]2CC[C@@H](C3CCC3)CC2)cc1 | 0.0 |
| Cc1ccc([C@@H]2CC[C@H](C3CCC3)CC2)cc1 | 6.0 |

### C8H14N2O (±2 kJ/mol)

| isomer | relative enthalpy (kJ/mol) |
| --- | --- |
| CC(C)c1cc(CCO)n[nH]1 | 0.0 |
| CC(C)c1cc(CCO)[nH]n1 | 2.5 |

### C16H15NO (±1.2 kJ/mol)

| isomer | relative enthalpy (kJ/mol) |
| --- | --- |
| CC(=O)Nc1cccc(/C=C/c2ccccc2)c1 | 0.0 |
| CC(=O)Nc1cccc(/C=C\c2ccccc2)c1 | 11.7 |

### C11H20O2Si (±3 kJ/mol)

| isomer | relative enthalpy (kJ/mol) |
| --- | --- |
| C[Si](C)(C)CC(=O)C(=O)CC1CCC1 | 0.0 |
| C=C[C@H](CC(C)=O)O/C=C/[Si](C)(C)C | 58.9 |
| C=CO[C@H](/C=C/[Si](C)(C)C)CC(C)=O | 64.7 |

### C4H12N2OS (±0.8 kJ/mol)

| isomer | relative enthalpy (kJ/mol) |
| --- | --- |
| C[S@](=O)C[C@H](N)CN | 0.0 |
| C[S@](=O)C[C@@H](N)CN | 6.5 |

### C8H8BrN (±1.9 kJ/mol)

| isomer | relative enthalpy (kJ/mol) |
| --- | --- |
| N=C(Br)Cc1ccccc1 | 0.0 |
| N=C(CBr)c1ccccc1 | 14.8 |
| N/C=C\c1cccc(Br)c1 | 20.5 |
| Nc1ccc(/C=C/Br)cc1 | 23.4 |
| BrC/N=C/c1ccccc1 | 34.1 |
| C/C(Br)=C/c1ccncc1 | 43.5 |
| BrC/C=C/c1ccncc1 | 45.0 |
| C=C(C)c1cccnc1Br | 47.7 |
| Br/C=C\Cc1ccncc1 | 59.4 |
| N#CC[C@@H]1C=C[C@H](Br)C=C1 | 81.6 |
| Br[C@H]1C[C@@H]1c1ccncc1 | 90.4 |
| Br[N@]1C[C@H]1c1ccccc1 | 168.0 |

### C7H13FOSi (±0.8 kJ/mol)

| isomer | relative enthalpy (kJ/mol) |
| --- | --- |
| C=C[C@H](CF)OC/C=C/[SiH3] | 0.0 |
| C=C[C@H](CF)OC/C=C\[SiH3] | 0.8 |